Heats of reaction, calculated (gas phase, 298.15 K, ±2 kJ/mol)

| reaction | type | heat of reaction (kJ/mol) | ΔG (kJ/mol) |
| --- | --- | --- | --- |
| C=CCC(=O)CO + C ⇌ C=CC + CC(=O)CO | exchange of groups with methane | 5.4 | -4.8 |